**Conformers of C=C(C)CC(=O)SCC(=O)O (computed, isolated molecules, atoms numbered as in the SMILES, hydrogens last, from a machine-learned potential, ±0.4 kJ/mol)**

| conformer | shape | energy above the lowest (kJ/mol) |
| --- | --- | --- |
| 1 | C1-C2-C4-C5 -120°; C2-C4-C5-O6 -126°; C4-C5-S7-C8 -178°; C5-S7-C8-C9 67°; S7-C8-C9-O10 17° | 0.0 |
| 2 | C1-C2-C4-C5 -109°; C2-C4-C5-O6 -77°; C4-C5-S7-C8 -173°; C5-S7-C8-C9 -83°; S7-C8-C9-O10 -107°; hydrogen bond O11-H···O6 1.82 Å | 2.4 |
| 3 | C1-C2-C4-C5 -108°; C2-C4-C5-O6 -77°; C4-C5-S7-C8 -178°; C5-S7-C8-C9 -68°; S7-C8-C9-O10 -18° | 3.4 |
| 4 | C1-C2-C4-C5 1°; C2-C4-C5-O6 87°; C4-C5-S7-C8 177°; C5-S7-C8-C9 -69°; S7-C8-C9-O10 -11° | 4.3 |
| 5 | C1-C2-C4-C5 115°; C2-C4-C5-O6 -66°; C4-C5-S7-C8 -174°; C5-S7-C8-C9 -82°; S7-C8-C9-O10 -106°; hydrogen bond O11-H···O6 1.82 Å | 4.9 |